## Computed reaction enthalpies from bond strengths (isolated molecules, 298.15 K, bond dissociation enthalpies in kJ/mol, machine-learned potential, ±2 kJ/mol)

C#Cc1cc(CC(C)=O)on1 + C (methane) -> CC(C)=O (acetone) + C#Cc1cc(C)on1
Broken: C-C in C#Cc1cc(CC(C)=O)on1 293.1, C-H in C (methane) 438.0
Formed: C-C in CC(C)=O (acetone) 352.2, C-H in C#Cc1cc(C)on1 377.7
ΔH = 731.1 - 729.9 = 1.2 kJ/mol

C#Cc1cc(CN)no1 + ClCl (chlorine) -> NCc1cc(Cl)on1 + C#CCl (chloroacetylene)
Broken: C-C in C#Cc1cc(CN)no1 602.0, Cl-Cl in ClCl (chlorine) 242.0
Formed: C-Cl in NCc1cc(Cl)on1 415.6, C-Cl in C#CCl (chloroacetylene) 458.6
ΔH = 844.0 - 874.2 = -30.2 kJ/mol